**Effects of one substituent (computed, gas phase, 298.15 K, ±0.6 kcal/mol)**

Bond dissociation enthalpy

substituent: molecule | product | bond dissociation enthalpy (kcal/mol)
- chloro: NCCC(Cl)Cl | NCC[CH]Cl + [Cl] | 80.3
- 2-oxopropyl: CC(=O)CC(Cl)CCN | CC(=O)C[CH]CCN + [Cl] | 84.2
- H: NCCCCl | [CH2]CCN + [Cl] | 85.6
- methyl: CC(Cl)CCN | C[CH]CCN + [Cl] | 85.9
- benzyl: NCCC(Cl)Cc1ccccc1 | NCC[CH]Cc1ccccc1 + [Cl] | 86.2
- aminomethyl: NCCC(Cl)CN | NC[CH]CCN + [Cl] | 87.2

- isopropyl: CC(C)c1ccccc1C(C)(C)C | CC(C)c1c[c]ccc1C(C)(C)C + [H] | 112.7
- methoxy: COc1ccccc1C(C)(C)C | COc1c[c]ccc1C(C)(C)C + [H] | 112.7
- ethyl: CCc1ccccc1C(C)(C)C | CCc1c[c]ccc1C(C)(C)C + [H] | 112.8
- amino: CC(C)(C)c1ccccc1N | CC(C)(C)c1cc[c]cc1N + [H] | 112.8
- aminomethyl: CC(C)(C)c1ccccc1CN | CC(C)(C)c1cc[c]cc1CN + [H] | 112.8
- phenyl: CC(C)(C)c1ccccc1-c1ccccc1 | CC(C)(C)c1cc[c]cc1-c1ccccc1 + [H] | 112.8
- benzyl: CC(C)(C)c1ccccc1Cc1ccccc1 | CC(C)(C)c1cc[c]cc1Cc1ccccc1 + [H] | 112.9
- acetyl: CC(=O)c1ccccc1C(C)(C)C | CC(=O)c1c[c]ccc1C(C)(C)C + [H] | 113.1
- chloro: CC(C)(C)c1ccccc1Cl | CC(C)(C)c1cc[c]cc1Cl + [H] | 113.3
- fluoro: CC(C)(C)c1ccccc1F | CC(C)(C)c1cc[c]cc1F + [H] | 113.3
- methylsulfonyl: CC(C)(C)c1ccccc1S(C)(=O)=O | CC(C)(C)c1cc[c]cc1S(C)(=O)=O + [H] | 113.5
- cyano: CC(C)(C)c1ccccc1C#N | CC(C)(C)c1cc[c]cc1C#N + [H] | 113.7

Condensation of the acid with methylamine with CN

substituent: molecule | product | reaction enthalpy (kcal/mol)
- hydroxy: O=C(O)C(CO)C(=O)O | CNC(=O)C(CO)C(=O)O + O | -12.6
- fluoro: O=C(O)C(CF)C(=O)O | CNC(=O)C(CF)C(=O)O + O | -12.0
- cyano: N#CCC(C(=O)O)C(=O)O | CNC(=O)C(CC#N)C(=O)O + O | -10.9
- cyanomethyl: N#CCCC(C(=O)O)C(=O)O | CNC(=O)C(CCC#N)C(=O)O + O | -10.1
- H: CC(C(=O)O)C(=O)O | CNC(=O)C(C)C(=O)O + O | -9.8
- trimethylsilyl: C[Si](C)(C)CC(C(=O)O)C(=O)O | CNC(=O)C(C[Si](C)(C)C)C(=O)O + O | -9.5
- tert-butyl: CC(C)(C)CC(C(=O)O)C(=O)O | CNC(=O)C(CC(C)(C)C)C(=O)O + O | -9.4
- phenyl: O=C(O)C(Cc1ccccc1)C(=O)O | CNC(=O)C(Cc1ccccc1)C(=O)O + O | -9.4
- vinyl: C=CCC(C(=O)O)C(=O)O | C=CCC(C(=O)O)C(=O)NC + O | -8.6